# Computed conformers (isolated molecules, atoms numbered as in the SMILES, hydrogens last, from a machine-learned potential, ±0.4 kJ/mol)

## NC[C@H]1C[C@H](S)CCC1=O

conformer: shape, ΔE (kJ/mol)
1: H11-N1-C2-C3 -76°; N1-C2-C3-C4 -60°; C4-C5-S6-H19 60°, 0.0
2: H11-N1-C2-C3 74°; N1-C2-C3-C4 172°; C4-C5-S6-H19 174°, 1.0
3: H11-N1-C2-C3 73°; N1-C2-C3-C4 171°; C4-C5-S6-H19 59°, 1.5
4: H11-N1-C2-C3 -59°; N1-C2-C3-C4 172°; C4-C5-S6-H19 -65°, 5.4
5: H11-N1-C2-C3 61°; N1-C2-C3-C4 -61°; C4-C5-S6-H19 173°, 5.7

## NC[C@H]1C[C@@H](S)CCC1=O

1: H11-N1-C2-C3 -77°; N1-C2-C3-C4 -61°; C4-C5-S6-H19 60°, 0.0
2: H11-N1-C2-C3 74°; N1-C2-C3-C4 171°; C4-C5-S6-H19 -58°, 0.8
3: H11-N1-C2-C3 -169°; N1-C2-C3-C4 171°; C4-C5-S6-H19 179°, 0.8
4: H11-N1-C2-C3 -76°; N1-C2-C3-C4 -60°; C4-C5-S6-H19 -179°, 1.6
5: H11-N1-C2-C3 60°; N1-C2-C3-C4 172°; C4-C5-S6-H19 63°, 3.2

## CC(C)C/C=C/Cc1ccccc1

1: C1-C2-C4-C5 -173°; C2-C4-C5-C6 -118°; C5-C6-C7-C8 -118°; C6-C7-C8-C9 65°, 0.0
2: C1-C2-C4-C5 63°; C2-C4-C5-C6 -118°; C5-C6-C7-C8 -119°; C6-C7-C8-C9 -104°, 0.2
3: C1-C2-C4-C5 61°; C2-C4-C5-C6 -121°; C5-C6-C7-C8 -2°; C6-C7-C8-C9 -87°, 0.6
4: C1-C2-C4-C5 -63°; C2-C4-C5-C6 120°; C5-C6-C7-C8 -121°; C6-C7-C8-C9 -100°, 1.7
5: C1-C2-C4-C5 176°; C2-C4-C5-C6 -111°; C5-C6-C7-C8 -119°; C6-C7-C8-C9 -101°, 2.9

## CC[C@]1(C)CNC[C@H](NS(=O)(=O)c2nn[nH]n2)C1

1: C1-C2-C3-C4 -62°; C7-C8-N9-S10 154°; C8-N9-S10-O11 -37°; N9-S10-C13-N14 45°; C2 on C3 equatorial; C4 on C3 axial; N9 on C8 equatorial, 0.0
2: C1-C2-C3-C4 -61°; C7-C8-N9-S10 142°; C8-N9-S10-O11 -179°; N9-S10-C13-N14 -18°; C2 on C3 equatorial; C4 on C3 axial; N9 on C8 equatorial, 0.0
3: C1-C2-C3-C4 58°; C7-C8-N9-S10 124°; C8-N9-S10-O11 -46°; N9-S10-C13-N14 -70°; C2 on C3 equatorial; C4 on C3 axial; N9 on C8 equatorial, 1.9
4: C1-C2-C3-C4 62°; C7-C8-N9-S10 121°; C8-N9-S10-O11 175°; N9-S10-C13-N14 55°; C2 on C3 equatorial; C4 on C3 axial; N9 on C8 equatorial, 3.1
5: C1-C2-C3-C4 -178°; C7-C8-N9-S10 -93°; C8-N9-S10-O11 172°; N9-S10-C13-N14 -94°; C2 on C3 equatorial; C4 on C3 axial; N9 on C8 equatorial, 16.7

## CC[C@]1(C)CNC[C@@H](NS(=O)(=O)c2nn[nH]n2)C1

1: C1-C2-C3-C4 -70°; C7-C8-N9-S10 -94°; C8-N9-S10-O11 -177°; N9-S10-C13-N14 -28°; C2 on C3 axial; C4 on C3 equatorial; N9 on C8 equatorial, 0.0
2: C1-C2-C3-C4 -71°; C7-C8-N9-S10 -143°; C8-N9-S10-O11 -46°; N9-S10-C13-N14 22°; C2 on C3 axial; C4 on C3 equatorial; N9 on C8 equatorial, 5.2
3: C1-C2-C3-C4 -175°; C7-C8-N9-S10 -140°; C8-N9-S10-O11 38°; N9-S10-C13-N14 -53°; C2 on C3 equatorial; C4 on C3 axial; N9 on C8 axial, 11.6
4: C1-C2-C3-C4 -71°; C7-C8-N9-S10 51°; C8-N9-S10-O11 171°; N9-S10-C13-N14 -39°; C2 on C3 axial; C4 on C3 equatorial; N9 on C8 equatorial, 14.1

## NC(=O)CC(=O)c1cccc(Br)c1

1: H14-N1-C2-O3 170°; N1-C2-C4-C5 63°; C2-C4-C5-O6 -89°; C4-C5-C7-C8 -14°, 0.0
2: H14-N1-C2-O3 168°; N1-C2-C4-C5 64°; C2-C4-C5-O6 -88°; C4-C5-C7-C8 167°, 1.3
3: H14-N1-C2-O3 -168°; N1-C2-C4-C5 -23°; C2-C4-C5-O6 12°; C4-C5-C7-C8 -8°; hydrogen bond N1-H···O6 1.95 Å, 2.6
4: H14-N1-C2-O3 167°; N1-C2-C4-C5 25°; C2-C4-C5-O6 -13°; C4-C5-C7-C8 -172°; hydrogen bond N1-H···O6 1.95 Å, 2.9